## Computed reaction enthalpies from bond strengths (isolated molecules, 298.15 K, bond dissociation enthalpies in kJ/mol, machine-learned potential, ±3 kJ/mol)

C=COC(=O)ON=C(C)c1nnsn1 + O → CO + C=COC(=O)ON=Cc1nnsn1; broken C-C in C=COC(=O)ON=C(C)c1nnsn1 423.2, O-H in O 496.4; formed C-O in CO 384.1, C-H in C=COC(=O)ON=Cc1nnsn1 451.0; ΔH 919.6 - 835.1 = 84.5 kJ/mol